Geometry of CC(=O)NC[SiH2][C@@H]1CO1, C5H11NO2Si (calculated, isolated molecules, Å, at the energy minimum):

20
C5H11NO2Si
C 2.566 -1.156 -1.405
C 2.049 -0.904 -0.010
O 2.686 -1.210 0.983
N 0.830 -0.308 0.061
C 0.208 -0.031 1.342
Si -0.919 1.464 1.262
C -2.162 1.205 -0.116
C -2.527 -0.142 -0.581
O -1.596 0.630 -1.334
H 2.701 -2.227 -1.535
H 3.542 -0.685 -1.503
H 1.902 -0.779 -2.180
H 0.320 -0.100 -0.782
H -0.338 -0.903 1.717
H 1.003 0.153 2.066
H -1.642 1.626 2.539
H -0.144 2.685 0.968
H -2.889 1.982 -0.335
H -2.107 -1.013 -0.092
H -3.484 -0.287 -1.063

Rotational constants (GHz): 2.324, 0.788, 0.646